# Computed bonds broken and formed (isolated molecules, 298.15 K, bond dissociation enthalpies in kJ/mol, from a machine-learned potential, ±2 kJ/mol)

CN(C)CC(=O)CC(N)=O + C → CCN(C)C + NC(=O)CC=O
Broken: C-C in CN(C)CC(=O)CC(N)=O 320, C-H in C 438
Formed: C-C in CCN(C)C 340, C-H in NC(=O)CC=O 377
ΔH = 758 - 717 = 41 kJ/mol

CN(C)CC(=O)CC=[N+]=[N-] + S → [N-]=[N+]=CCS + CN(C)CC=O
Broken: C-C in CN(C)CC(=O)CC=[N+]=[N-] 271, S-H in S 380
Formed: C-S in [N-]=[N+]=CCS 235, C-H in CN(C)CC=O 367
ΔH = 651 - 602 = 49 kJ/mol

CN(C)CC(=O)CON=O + ClCl → CN(C)CC(=O)Cl + O=NOCCl
Broken: C-C in CN(C)CC(=O)CON=O 329, Cl-Cl in ClCl 242
Formed: C-Cl in CN(C)CC(=O)Cl 349, C-Cl in O=NOCCl 340
ΔH = 571 - 689 = -118 kJ/mol